Reaction energies (calculated, isolated molecules, 298.15 K, machine-learned potential, ±0.8 kcal/mol)

| reaction | reaction enthalpy (kcal/mol) |
| --- | --- |
| COc1ccc2ccc(C)cc2n1 + chlorine (ClCl) ⇌ COc1ccc2ccc(CCl)cc2n1 + hydrogen chloride (Cl) | -27.0 |
| COc1ccc2ccc(C)cc2n1 + chlorine (ClCl) ⇌ COc1ccc2cc(Cl)c(C)cc2n1 + hydrogen chloride (Cl) | -29.8 |
| COc1ccc2ccc(C)cc2n1 + nitric acid (O[N+](=O)[O-]) ⇌ COc1ccc2cc([N+](=O)[O-])c(C)cc2n1 + water (O) | -28.5 |
| COc1ccc2ccc(C)cc2n1 + chlorine (ClCl) ⇌ COc1cc(Cl)c2ccc(C)cc2n1 + hydrogen chloride (Cl) | -29.3 |
| COc1ccc2ccc(C)cc2n1 + chlorine (ClCl) ⇌ Cc1ccc2ccc(OCCl)nc2c1 + hydrogen chloride (Cl) | -29.4 |
| COc1ccc2ccc(C)cc2n1 + nitric acid (O[N+](=O)[O-]) ⇌ COc1cc([N+](=O)[O-])c2ccc(C)cc2n1 + water (O) | -25.3 |
| COc1ccc2ccc(C3CC3)cc2n1 + chlorine (ClCl) ⇌ COc1ccc2c(Cl)cc(C3CC3)cc2n1 + hydrogen chloride (Cl) | -29.6 |
| COc1ccc2ccc(C3CC3)cc2n1 + chlorine (ClCl) ⇌ COc1ccc2ccc(C3CC3)c(Cl)c2n1 + hydrogen chloride (Cl) | -27.2 |
| COc1ccc2ccc(C3CC3)cc2n1 + nitric acid (O[N+](=O)[O-]) ⇌ COc1ccc2ccc(C3CC3)c([N+](=O)[O-])c2n1 + water (O) | -25.6 |
| COc1ccc2ccc(C3CC3)cc2n1 + chlorine (ClCl) ⇌ COc1ccc2ccc(C3CC3Cl)cc2n1 + hydrogen chloride (Cl) | -28.0 |
| COc1ccc2ccc(C3CC3)cc2n1 + hydrogen ([H][H]) ⇌ CCCc1ccc2ccc(OC)nc2c1 | -35.6 |
| COc1ccc2ccc(C3CC3)cc2n1 + hydrogen ([H][H]) ⇌ COc1ccc2ccc(C(C)C)cc2n1 | -36.6 |
| COc1ccc2ccc(C3CC3)cc2n1 + nitric acid (O[N+](=O)[O-]) ⇌ COc1ccc2c([N+](=O)[O-])cc(C3CC3)cc2n1 + water (O) | -27.8 |
| COc1ccc2ccc(C3CC3)cc2n1 + chlorine (ClCl) ⇌ COc1ccc2ccc(C3(Cl)CC3)cc2n1 + hydrogen chloride (Cl) | -28.1 |
| COc1ccc2ccc(CN)nc2c1 + chlorine (ClCl) ⇌ NCc1ccc2ccc(OCCl)cc2n1 + hydrogen chloride (Cl) | -29.6 |
| COc1ccc2ccc(CN)nc2c1 + chlorine (ClCl) ⇌ COc1ccc2cc(Cl)c(CN)nc2c1 + hydrogen chloride (Cl) | -28.9 |
| COc1ccc2ccc(CN)nc2c1 + chlorine (ClCl) ⇌ COc1cc2nc(CN)ccc2cc1Cl + hydrogen chloride (Cl) | -27.2 |
| COc1ccc2ccc(CN)nc2c1 + nitric acid (O[N+](=O)[O-]) ⇌ COc1cc2nc(CN)ccc2cc1[N+](=O)[O-] + water (O) | -24.0 |
| COc1ccc2ccc(CN)nc2c1 + methane (C) ⇌ methylamine (CN) + COc1ccc2ccc(C)nc2c1 | 4.5 |
| COc1ccc2ccc(CN)nc2c1 + nitric acid (O[N+](=O)[O-]) ⇌ COc1cc([N+](=O)[O-])c2ccc(CN)nc2c1 + water (O) | -26.5 |
| COc1ccc2ccc(CN)nc2c1 + chlorine (ClCl) ⇌ COc1ccc2ccc(C(N)Cl)nc2c1 + hydrogen chloride (Cl) | -34.9 |
| COc1ccc2ccc(Cl)nc2c1 + chlorine (ClCl) ⇌ ClCOc1ccc2ccc(Cl)nc2c1 + hydrogen chloride (Cl) | -29.2 |
| COc1ccc2ccc(Cl)nc2c1 + chlorine (ClCl) ⇌ COc1ccc2c(Cl)cc(Cl)nc2c1 + hydrogen chloride (Cl) | -28.9 |
| COc1ccc2ccc(Cl)nc2c1 + nitric acid (O[N+](=O)[O-]) ⇌ COc1cc2nc(Cl)ccc2cc1[N+](=O)[O-] + water (O) | -23.3 |
| COc1ccc2ccc(Cl)nc2c1 + chlorine (ClCl) ⇌ COc1cc(Cl)c2ccc(Cl)nc2c1 + hydrogen chloride (Cl) | -28.7 |
| COc1ccc2ccc(Cl)nc2c1 + nitric acid (O[N+](=O)[O-]) ⇌ COc1ccc2ccc(Cl)nc2c1[N+](=O)[O-] + water (O) | -19.9 |